## Enthalpies of isomers of C9H7F2N3O2S, computed (isolated molecules, 298.15 K, from a machine-learned potential, ±3 kJ/mol)

isomer: ΔH relative to the lowest isomer listed (kJ/mol)
- O=S(=O)(c1ccccc1)c1nncn1C(F)F: 0.0
- N#C[C@](O)(C(F)F)[C@H](C#Cc1ncns1)CO: 94.7
- C=C(c1scnc1OCc1cnon1)C(F)F: 181.0